**Computed electron affinities of radicals (isolated molecules, 298.15 K, from a machine-learned potential, ±1.9 kJ/mol)**

radical              anion                 electron affinity (kJ/mol)
[NH]NCc1ccsc1        [NH-]NCc1ccsc1        22
N[N]Cc1ccsc1         N[N-]Cc1ccsc1         33
CNC(=O)[C](N)Cl      CNC(=O)[C-](N)Cl      114
CNC(=O)[C](N)P(C)C   CNC(=O)[C-](N)P(C)C   143
CNC(=O)C([NH])P(C)C  CNC(=O)C([NH-])P(C)C  162
C[N]C(=O)C(N)P(C)C   C[N-]C(=O)C(N)P(C)C   290
C[N]C(=O)C(N)Cl      C[N-]C(=O)C(N)Cl      299